**Computed tautomers (gas phase, 298.15 K, machine-learned potential, ±0.4 kcal/mol)**

tautomer A: tautomer B | ΔH (A to B) (kcal/mol) | ΔG (A to B) (kcal/mol)
- CC(C=CO)N(C)C: CC(CC=O)N(C)C | -3.1 | -4.1
- CC(C=CO)S(C)(=O)=O: CC(CC=O)S(C)(=O)=O | -4.1 | -5.0
- CC(C=CO)[N+](=O)[O-]: CC(CC=O)[N+](=O)[O-] | -7.1 | -7.9
- CC(CC=O)=[N+]([O-])O: CC(CC=O)[N+](=O)[O-] | -11.7 | -10.8
- CC(C=CO)=[N+]([O-])O: CC(CC=O)[N+](=O)[O-] | -9.8 | -10.4
- CC(C=CO)CN: CC(CN)CC=O | -5.1 | -6.0
- CC(C=CO)C[SiH3]: CC(C[SiH3])CC=O | -8.4 | -8.4
- CC(Cl)C=CO: CC(Cl)CC=O | -8.5 | -8.8